## Geometry and vibrations, calculated (gas phase, Å, at the energy minimum)

### CCC(=C=O)CF, C5H7FO

Frequencies (harmonic, cm-1): 62, 88, 136, 166, 249, 275, 379, 492, 551, 691, 743, 802, 965, 1008, 1023, 1094, 1113, 1239, 1265, 1293, 1360, 1394, 1420, 1442, 1507, 1510, 1511, 1515, 2180, 3029, 3041, 3059, 3068, 3114, 3121, 3130
Zero-point energy: 70.1 kcal/mol
Entropy at 298.15 K (vibrations below 60 cm^-1 counted as 60): 369.2 J/(mol K)
Rotational constants (GHz): 3.148, 2.005, 1.334

14
CCC(=C=O)CF
C 0.4052 -0.7891 -0.2042
C 0.2968 0.9224 1.7499
F 1.6152 1.3793 1.6912
H 0.2869 -2.0092 -1.9826
H 0.0916 -0.2860 -2.2861
H -0.3129 1.7350 2.1392
C -1.0249 1.2222 -0.2390
O -1.8042 1.8785 -0.7995
H 0.2930 0.0925 2.4566
H 1.4907 -0.6860 -0.2500
H -1.2270 -1.2109 -1.5661
C -0.1633 0.4668 0.4113
C -0.1438 -1.0909 -1.5898
H 0.1967 -1.6245 0.4690

### CCC(=C=O)COC(F)(F)F, C6H7F3O2

Frequencies (harmonic, cm-1): 21, 44, 54, 108, 128, 131, 209, 258, 261, 350, 436, 440, 459, 534, 616, 626, 671, 698, 771, 801, 889, 969, 1021, 1040, 1095, 1113, 1185, 1242, 1258, 1274, 1293, 1311, 1362, 1411, 1425, 1454, 1508, 1511, 1515, 1516, 2186, 3029, 3042, 3059, 3068, 3115, 3123, 3131
Zero-point energy: 81.1 kcal/mol
Entropy at 298.15 K (vibrations below 60 cm^-1 counted as 60): 447.9 J/(mol K)
Rotational constants (GHz): 2.030, 0.524, 0.464

18
CCC(=C=O)COC(F)(F)F
F 0.9877 -1.5191 2.8965
H -0.0177 1.6335 0.4921
C 0.4083 1.3364 -0.4679
C -0.0020 2.3287 -1.5445
H 0.3470 3.3284 -1.2959
H 1.4944 1.3467 -0.3467
C 0.2818 -1.1706 0.2059
C -0.7178 -0.3808 -1.8361
F -0.2813 -3.0605 2.1126
H 0.0757 -2.1558 -0.2069
H 0.4196 2.0569 -2.5123
O -0.5505 -0.9753 1.3804
H -1.0862 2.3687 -1.6467
O -1.3115 -0.6469 -2.7990
H 1.3250 -1.1203 0.5190
C -0.2423 -1.7567 2.4192
F -1.1097 -1.5316 3.3885
C -0.0207 -0.0817 -0.7582

### CCC(=C=O)Cc1ccc([N+](=O)[O-])cc1, C11H11NO3

Frequencies (harmonic, cm-1): 14, 35, 44, 55, 77, 119, 132, 192, 230, 246, 290, 314, 346, 387, 418, 442, 500, 519, 530, 637, 648, 689, 702, 733, 772, 798, 816, 853, 867, 874, 927, 985, 998, 1001, 1035, 1091, 1107, 1121, 1134, 1190, 1197, 1212, 1228, 1291, 1304, 1339, 1354, 1364, 1386, 1416, 1434, 1446, 1480, 1506, 1510, 1514, 1534, 1585, 1649, 1656, 2174, 3016, 3030, 3041, 3049, 3080, 3114, 3129, 3185, 3185, 3234, 3234
Zero-point energy: 126.9 kcal/mol
Entropy at 298.15 K (vibrations below 60 cm^-1 counted as 60): 504.7 J/(mol K)
Rotational constants (GHz): 1.403, 0.254, 0.249

26
CCC(=C=O)Cc1ccc([N+](=O)[O-])cc1
C 0.2450 2.7133 0.8392
H 1.4269 -4.1361 -0.6023
H 2.2980 -1.8225 -0.1294
H -0.0186 -3.7739 0.3420
H -1.8461 -0.1883 -0.6349
H -2.8516 1.3423 1.0546
H 0.8555 -1.4694 0.7976
H 1.5567 -3.8300 1.1274
C -1.2670 0.6302 -0.2284
O -0.9497 4.2858 2.6878
H 1.7079 0.1568 -1.8204
C 1.0374 -3.5340 0.2185
C 0.0499 0.8163 -0.6540
H 0.1664 0.0647 -2.6502
H 0.8101 3.5232 1.2725
C 0.5482 -1.5598 -1.3022
O -0.7594 -3.1002 -2.7428
C -0.1446 -2.3793 -2.0618
C 1.2310 -2.0497 -0.0493
H 1.8181 2.0078 -0.4286
N -1.6531 3.3913 2.2414
C -1.0643 2.5011 1.2341
O -2.8109 3.1838 2.5733
C 0.7948 1.8601 -0.1103
C 0.6551 -0.1043 -1.6892
C -1.8359 1.4708 0.7156